Acidities, calculated (isolated molecules, 298.15 K, ±0.5 kcal/mol)

**CN(CS)N=O**

ion formed,atom,deprotonation enthalpy (kcal/mol)
CN(C[S-])N=O,S,339.0

**O=C(O)C1CCSCC1**

ion formed,atom,deprotonation enthalpy (kcal/mol)
O=C([O-])C1CCSCC1,O,340.7
O=C(O)[C-]1CCSCC1,C,362.6

**CCC(Br)S(C)=O**

ion formed,atom,deprotonation enthalpy (kcal/mol)
CC[C-](Br)S(C)=O,C,364.2
[CH2-]S(=O)C(Br)CC,C,369.6

**O=C(O)n1ncnn1**

ion formed,atom,deprotonation enthalpy (kcal/mol)
O=C([O-])n1ncnn1,O,315.4

**CS(=O)CCCCO**

ion formed,atom,deprotonation enthalpy (kcal/mol)
CS(=O)CCCC[O-],O,365.2
[CH2-]S(=O)CCCCO,C,368.2
CS(=O)[CH-]CCCO,C,369.0